## Proton affinities (calculated, gas phase, 298.15 K, from a machine-learned potential, ±3 kJ/mol)

### C=C(C=Cc1ccc(F)cc1)CC(=O)O

{"ion_formed": "C=C(C=Cc1ccc(F)cc1)CC(O)=[OH+]", "atom": "O", "proton_affinity_kj_per_mol": 833}

### C=C(C=Cc1ccc(OC)cc1)C(C)(C)C

{"ion_formed": "C=C(C=Cc1ccc([OH+]C)cc1)C(C)(C)C", "atom": "O", "proton_affinity_kj_per_mol": 794}

### C=C(C=Cc1ccc(OC)cc1)C1CCC1

{"ion_formed": "C=C(C=Cc1ccc([OH+]C)cc1)C1CCC1", "atom": "O", "proton_affinity_kj_per_mol": 795}